Bonds broken and formed (computed, gas phase, 298.15 K, bond dissociation enthalpies in kJ/mol, from a machine-learned potential, ±2 kJ/mol)

CN(C)PCCl + chlorine (ClCl) → CN(C)PC(Cl)Cl + hydrogen chloride (Cl): ΔH -113.7 kJ/mol
  broken: C-H in CN(C)PCCl 390.4, Cl-Cl in chlorine (ClCl) 242.0
  formed: C-Cl in CN(C)PC(Cl)Cl 315.0, H-Cl in hydrogen chloride (Cl) 431.1

CC(=O)CN(C)C(=O)CO + hydrogen ([H][H]) → water (O) + CC(=O)CN(C)C(C)=O: ΔH -85.1 kJ/mol
  broken: O-C in CC(=O)CN(C)C(=O)CO 390.6, H-H in hydrogen ([H][H]) 435.4
  formed: O-H in water (O) 496.4, C-H in CC(=O)CN(C)C(C)=O 414.7